## Calculated reaction energies (isolated molecules, 298.15 K, ±0.5 to 1.3 kcal/mol)

reaction: type | ΔH (kcal/mol) | Gibbs energy of reaction (kcal/mol) | log10 K
- Clc1ccc(C2=NCCO2)cc1 + nitric acid (O[N+](=O)[O-]) ⇌ O=[N+]([O-])c1cc(C2=NCCO2)ccc1Cl + water (O): nitration of the aromatic ring with nitric acid | -22.6 | -21.6 | 15.8
- Clc1ccc(C2=NCCO2)cc1 + hydrogen ([H][H]) ⇌ Clc1ccc(C2NCCO2)cc1: hydrogenation of the C=N bond | -7.8 | 1.3 | -1.0
- ONc1cc(F)cc(COc2cnc3ocnc3n2)c1C(F)(F)F + methane (C) ⇌ Cc1c(COc2cnc3ocnc3n2)cc(F)cc1NO + fluoroform (FC(F)F): exchange of groups with methane | 0.5 | -2.0 | 1.4
- ONc1cc(F)cc(COc2cnc3ocnc3n2)c1C(F)(F)F + nitric acid (O[N+](=O)[O-]) ⇌ O=[N+]([O-])c1nc2nc(OCc3cc(F)cc(NO)c3C(F)(F)F)cnc2o1 + water (O): nitration of the aromatic ring with nitric acid | -17.3 | -15.8 | 11.6
- COC(=O)c1nncn1COB(O)O + methane (C) ⇌ methyl formate (COC=O) + Cc1nncn1COB(O)O: exchange of groups with methane | 6.7 | 3.1 | -2.3
- COC(=O)c1nncn1COB(O)O + nitric acid (O[N+](=O)[O-]) ⇌ COC(=O)c1nnc([N+](=O)[O-])n1COB(O)O + water (O): nitration of the aromatic ring with nitric acid | -17.9 | -17.3 | 12.7
- CN1CC(C(F)(F)F)CC1=O + chlorine (ClCl) ⇌ CN1CC(C(F)(F)F)C(Cl)C1=O + hydrogen chloride (Cl): chlorination of a saturated carbon | -24.8 | -24.1 | 17.7
- CN1CC(C(F)(F)F)CC1=O + chlorine (ClCl) ⇌ CN1CC(Cl)(C(F)(F)F)CC1=O + hydrogen chloride (Cl): chlorination of a saturated carbon | -25.7 | -24.7 | 18.1
- O=C1CC(O)CN1Br ⇌ O=C1CC=CN1Br + water (O): loss of water | 9.6 | -1.9 | 1.4
- CC(C)N=CC=CC=O + hydroxylamine (NO) ⇌ CC(C)N=CC=CC=NO + water (O): oxime formation | -12.1 | -10.9 | 8.0
- CC(C)N=CC=CC=O + 1,3-butadiene (C=CC=C) ⇌ CC(C)N=CC1CC=CCC1C=O: Diels-Alder reaction with 1,3-butadiene | -34.9 | -19.8 | 14.5